Bonds broken and formed, calculated (isolated molecules, 298.15 K, bond dissociation enthalpies in kJ/mol, ±2 kJ/mol):

CN(CCl)C(=O)CC(C)(C)C + Br -> CC(C)(C)CC(=O)N(CCl)CBr + [H][H]: ΔH 53 kJ/mol
  broken: C-H in CN(CCl)C(=O)CC(C)(C)C 396, Br-H in Br 365
  formed: C-Br in CC(C)(C)CC(=O)N(CCl)CBr 273, H-H in [H][H] 435